## Calculated bond dissociation enthalpies of COC(=O)c1cc(C(C)=O)c(Cl)o1 (isolated molecules, 298.15 K, machine-learned potential, ±2 kJ/mol)

bond: radicals formed; bond dissociation enthalpy (kJ/mol)
C-H: COC(=O)c1[c]c(C(C)=O)c(Cl)o1 + [H]; 509.2
C-C: CO[C]=O + CC(=O)c1c[c]oc1Cl; 476.2
C-C: COC(=O)c1c[c]c(Cl)o1 + C[C]=O; 443.3
C-Cl: COC(=O)c1cc(C(C)=O)[c]o1 + [Cl]; 418.7
C-O: C[O] + CC(=O)c1cc([C]=O)oc1Cl; 418.6
C-H: [CH2]OC(=O)c1cc(C(C)=O)c(Cl)o1 + [H]; 416.3
C-H: [CH2]C(=O)c1cc(C(=O)OC)oc1Cl + [H]; 404.3
C-O: [CH3] + CC(=O)c1cc(C([O])=O)oc1Cl; 375.1
C-C: COC(=O)c1cc([C]=O)c(Cl)o1 + [CH3]; 360.3